Bond dissociation enthalpies of CC(=O)CC=NCC=O (computed, isolated molecules, 298.15 K, from a machine-learned potential, ±2 kJ/mol)

bond  radicals formed           bond dissociation enthalpy (kJ/mol)
C-C   [CH3] + O=[C]CC=NCC=O     356.9
C-C   C[C]=O + [CH2]C=NCC=O     300.3
C-C   [CH2]C(C)=O + [CH]=NCC=O  355.1
C-N   CC(=O)CC=[N] + [CH2]C=O   281.8
C-C   [CH2]N=CCC(C)=O + [CH]=O  294.8
C-H   [CH2]C(=O)CC=NCC=O + [H]  402.3
C-H   CC(=O)[CH]C=NCC=O + [H]   356.3
C-H   CC(=O)C[C]=NCC=O + [H]    407.3
C-H   CC(=O)CC=N[CH]C=O + [H]   344.3
C-H   CC(=O)CC=NC[C]=O + [H]    375.4